Torsional profiles, computed (isolated molecules, the rest relaxed at each angle, atoms numbered as in the SMILES, hydrogens last, ±0.4 kJ/mol):

**O=C=Cc1ccco1**

{"c2_c3_c4_c5_angle_degrees": 0, "torsional_energy_kj_per_mol": 4}
{"c2_c3_c4_c5_angle_degrees": 60, "torsional_energy_kj_per_mol": 5}
{"c2_c3_c4_c5_angle_degrees": 120, "torsional_energy_kj_per_mol": 9}
{"c2_c3_c4_c5_angle_degrees": 180, "torsional_energy_kj_per_mol": 0}
{"c2_c3_c4_c5_angle_degrees": 240, "torsional_energy_kj_per_mol": 9}
{"c2_c3_c4_c5_angle_degrees": 300, "torsional_energy_kj_per_mol": 5}

**NS(=O)(=O)CBr**

{"n1_s2_c5_br6_angle_degrees": 0, "torsional_energy_kj_per_mol": 20}
{"n1_s2_c5_br6_angle_degrees": 60, "torsional_energy_kj_per_mol": 0}
{"n1_s2_c5_br6_angle_degrees": 120, "torsional_energy_kj_per_mol": 19}
{"n1_s2_c5_br6_angle_degrees": 180, "torsional_energy_kj_per_mol": 5}
{"n1_s2_c5_br6_angle_degrees": 240, "torsional_energy_kj_per_mol": 19}
{"n1_s2_c5_br6_angle_degrees": 300, "torsional_energy_kj_per_mol": 0}

**C[C@@](O)(C#N)C(F)(F)F**

{"c1_c2_c6_f7_angle_degrees": 0, "torsional_energy_kj_per_mol": 24}
{"c1_c2_c6_f7_angle_degrees": 60, "torsional_energy_kj_per_mol": 0}
{"c1_c2_c6_f7_angle_degrees": 120, "torsional_energy_kj_per_mol": 24}
{"c1_c2_c6_f7_angle_degrees": 180, "torsional_energy_kj_per_mol": 0}
{"c1_c2_c6_f7_angle_degrees": 240, "torsional_energy_kj_per_mol": 24}
{"c1_c2_c6_f7_angle_degrees": 300, "torsional_energy_kj_per_mol": 0}

**Sc1ccc(CCl)cc1**

{"c4_c5_c6_cl7_angle_degrees": 0, "torsional_energy_kj_per_mol": 5}
{"c4_c5_c6_cl7_angle_degrees": 60, "torsional_energy_kj_per_mol": 1}
{"c4_c5_c6_cl7_angle_degrees": 120, "torsional_energy_kj_per_mol": 1}
{"c4_c5_c6_cl7_angle_degrees": 180, "torsional_energy_kj_per_mol": 6}
{"c4_c5_c6_cl7_angle_degrees": 240, "torsional_energy_kj_per_mol": 1}
{"c4_c5_c6_cl7_angle_degrees": 300, "torsional_energy_kj_per_mol": 1}